**Calculated enthalpies of isomers (gas phase, 298.15 K)**

C15H15N (±1.1 kJ/mol)

isomer                     relative enthalpy (kJ/mol)
C/C(=C\c1ccncc1)Cc1ccccc1  1.2
C/C(=C/c1ccncc1)Cc1ccccc1  0.0

C5H11NO5S3 (±3 kJ/mol)

isomer                                        relative enthalpy (kJ/mol)
O=S(=O)(CS(=O)(=O)[C@@H]1CS1)NCCO             119.2
CS(=O)(=O)[C@@H]1CS[C@@H](O)[C@H]1S(N)(=O)=O  0.0

C5H6N2O2 (±1.7 kJ/mol)

isomer                   relative enthalpy (kJ/mol)
N#CCC(=O)C(=O)CN         213.7
N#CC(=O)CC(=O)CN         224.1
Cc1cc(=O)[nH]c(=O)[nH]1  0.0
C=CN(CC#N)C(=O)O         155.5
C=CCN(C#N)C(=O)O         189.0

C9H14O2 (±0.9 kJ/mol)

isomer                     relative enthalpy (kJ/mol)
C=C[C@@H](O)OC/C=C/C(=C)C  0.0
C=C[C@@H](O)OC/C=C\C(=C)C  16.4

C9H17NO (±0.9 kJ/mol)

isomer              relative enthalpy (kJ/mol)
CN(/C=C/C1CC1)CCCO  0.0
CN(/C=C\C1CC1)CCCO  4.9

C6H8O2 (±1.5 kJ/mol)

isomer                    relative enthalpy (kJ/mol)
C=C[C@@H]1C=CCOO1         304.7
C#C[C@@H]1O[C@@H]1COC     269.0
CC(=O)[C@@]12CC[C@@H]1O2  107.5
C#C[C@@H](O)C[C@H]1CO1    221.2
C=CCC(=O)/C=C\O           0.0

C4H8ClNO (±1.4 kJ/mol)

isomer             relative enthalpy (kJ/mol)
ClN1CCOCC1         139.9
COC(=N)CCCl        17.4
CC(=O)CNCCl        0.0
O[C@@H]1CCN(Cl)C1  114.4
Cl[C@@H]1CNCCO1    34.8
CC(=N)OCCCl        6.4

C9H11N5 (±3 kJ/mol)

isomer                     relative enthalpy (kJ/mol)
Nc1ccccc1[C@@H](N)n1nccn1  33.8
Cc1ccncc1NCn1ccnn1         96.2
NCc1nnc(Cc2ccccn2)[nH]1    0.0
c1cnnc(CCCc2cn[nH]n2)c1    149.8
NNc1ccc2c(NN)cccc2n1       107.6
c1ccc(NCCc2nnc[nH]2)nc1    1.7
C#CCNc1nc(N)cc(NC=C)n1     113.5
c1cc(CCCc2c[nH]nn2)ncn1    66.9